# Electron affinities of radicals (computed, isolated molecules, 298.15 K, ±2 kJ/mol)

| radical | anion | electron affinity (kJ/mol) |
| --- | --- | --- |
| CN(C)C(N)C[CH]C(=O)O | CN(C)C(N)C[CH-]C(=O)O | 187 |
| [N-]=[N+]=CC[S] | [N-]=[N+]=CC[S-] | 220 |
| NC(C(=O)O[CH]C(=O)O)[N+](=O)[O-] | NC(C(=O)O[CH-]C(=O)O)[N+](=O)[O-] | 232 |
| N#C[CH]C(=O)c1cccc(-c2ccccc2)c1 | N#C[CH-]C(=O)c1cccc(-c2ccccc2)c1 | 297 |
| [C]#Cc1cccc(OCC(C)(C)C)c1 | [C-]#Cc1cccc(OCC(C)(C)C)c1 | 307 |
| CN(C)C(N)CCC([O])=O | CN(C)C(N)CCC(=O)[O-] | 342 |
| NC(C(=O)OCC([O])=O)[N+](=O)[O-] | NC(C(=O)OCC(=O)[O-])[N+](=O)[O-] | 400 |